Conformers (computed, isolated molecules, atoms numbered as in the SMILES, hydrogens last, from a machine-learned potential, ±0.4 kJ/mol)

**O/N=C(/NO)c1cc(/C(C#CCl)=N\c2oncc2Cl)ccc1S**

{"conformer": "1", "shape": "H24-O1-N2-C3 -179°; N2-C3-N4-O5 -122°; C3-N4-O5-H26 -117°; N2-C3-C6-C7 107°; C7-C8-C9-C10 -141°; hydrogen bond O5-H···N16 2.28 Å", "relative_energy_kj_per_mol": 0.0}
{"conformer": "2", "shape": "H24-O1-N2-C3 -180°; N2-C3-N4-O5 -124°; C3-N4-O5-H26 -123°; N2-C3-C6-C7 -116°; C7-C8-C9-C10 -141°", "relative_energy_kj_per_mol": 4.1}
{"conformer": "3", "shape": "H24-O1-N2-C3 179°; N2-C3-N4-O5 -125°; C3-N4-O5-H26 -119°; N2-C3-C6-C7 -118°; C7-C8-C9-C10 39°", "relative_energy_kj_per_mol": 4.2}
{"conformer": "4", "shape": "H24-O1-N2-C3 -177°; N2-C3-N4-O5 128°; C3-N4-O5-H26 117°; N2-C3-C6-C7 -53°; C7-C8-C9-C10 35°", "relative_energy_kj_per_mol": 8.6}

**O/N=C(\NO)c1cc(/C(C#CCl)=N/c2oncc2Cl)ccc1S**

{"conformer": "1", "shape": "H24-O1-N2-C3 177°; N2-C3-N4-O5 -145°; C3-N4-O5-H26 -106°; N2-C3-C6-C7 46°; C7-C8-C9-C10 0°", "relative_energy_kj_per_mol": 0.0}
{"conformer": "2", "shape": "H24-O1-N2-C3 -178°; N2-C3-N4-O5 145°; C3-N4-O5-H26 107°; N2-C3-C6-C7 -46°; C7-C8-C9-C10 2°", "relative_energy_kj_per_mol": 1.7}
{"conformer": "3", "shape": "H24-O1-N2-C3 -177°; N2-C3-N4-O5 143°; C3-N4-O5-H26 112°; N2-C3-C6-C7 -46°; C7-C8-C9-C10 178°", "relative_energy_kj_per_mol": 3.1}
{"conformer": "4", "shape": "H24-O1-N2-C3 179°; N2-C3-N4-O5 -142°; C3-N4-O5-H26 -119°; N2-C3-C6-C7 -136°; C7-C8-C9-C10 173°", "relative_energy_kj_per_mol": 4.5}